Electron affinities of radicals, calculated (gas phase, 298.15 K, machine-learned potential, ±1.9 kJ/mol)

| radical | anion | electron affinity (kJ/mol) |
| --- | --- | --- |
| OCCC1C[N]1 | OCCC1C[N-]1 | 146.8 |
| COCNC(=O)[CH]F | COCNC(=O)[CH-]F | 159.0 |
| C=C(C)[CH]S(C)=O | C=C(C)[CH-]S(C)=O | 165.4 |
| [CH2]S(=O)CC(=C)C | C=C(C)CS([CH2-])=O | 174.1 |
| COC(=O)CS[CH]C#N | COC(=O)CS[CH-]C#N | 206.1 |
| [O]CCC1CN1 | [O-]CCC1CN1 | 219.7 |
| [CH2]C(=O)CC(=O)CP(C)C | [CH2-]C(=O)CC(=O)CP(C)C | 223.7 |
| COC(=O)[CH]SCC#N | COC(=O)[CH-]SCC#N | 226.0 |
| CC(=O)CC(=O)[CH]P(C)C | CC(=O)CC(=O)[CH-]P(C)C | 232.2 |
| CC(=O)[CH]C(=O)CP(C)C | CC(=O)[CH-]C(=O)CP(C)C | 286.0 |
| COC[N]C(=O)CF | COC[N-]C(=O)CF | 305.1 |